## Conformers of NS(=O)(=O)c1nc2ccccc2cc1/C=N/[C@H]1CC[C@H]2CNC[C@H]21 (calculated, gas phase, atoms numbered as in the SMILES, hydrogens last, ±0.004 eV)

{"conformer": "1", "shape": "H25-N1-S2-O3 -51°; N1-S2-C5-N6 1°; C13-C14-C15-N16 4°; C15-N16-C17-C18 121°", "delta_e_ev": 0.000}
{"conformer": "2", "shape": "H25-N1-S2-O3 -51°; N1-S2-C5-N6 -3°; C13-C14-C15-N16 12°; C15-N16-C17-C18 125°", "delta_e_ev": 0.003}
{"conformer": "3", "shape": "H25-N1-S2-O3 179°; N1-S2-C5-N6 5°; C13-C14-C15-N16 -18°; C15-N16-C17-C18 1°", "delta_e_ev": 0.042}
{"conformer": "4", "shape": "H25-N1-S2-O3 178°; N1-S2-C5-N6 1°; C13-C14-C15-N16 -8°; C15-N16-C17-C18 120°", "delta_e_ev": 0.059}
{"conformer": "5", "shape": "H25-N1-S2-O3 -175°; N1-S2-C5-N6 -114°; C13-C14-C15-N16 151°; C15-N16-C17-C18 130°; hydrogen bond N1-H···N16 1.98 Å", "delta_e_ev": 0.091}